Reaction energies (calculated, gas phase, 298.15 K, ±0.7 kcal/mol):

{"reaction": "CC(C)N(O)C(=O)O + O → CC(C)NO + O=C(O)O", "heat_of_reaction_kcal_per_mol": 3.7, "delta_g_kcal_per_mol": 2.7, "log10_k": -1.9}
{"reaction": "CC(C)N(O)C(=O)O + ClCl → CC(CCl)N(O)C(=O)O + Cl", "heat_of_reaction_kcal_per_mol": -28.1, "delta_g_kcal_per_mol": -27.4, "log10_k": 20.1}
{"reaction": "COP(=O)(OC)OC1CC(Br)CO1 → COP(=O)(OC)OC1C=CCO1 + Br", "heat_of_reaction_kcal_per_mol": 16.5, "delta_g_kcal_per_mol": 5.2, "log10_k": -3.8}
{"reaction": "COP(=O)(OC)OC1CC(Br)CO1 + Cl → COP(=O)(OC)OC1CC(Cl)CO1 + Br", "heat_of_reaction_kcal_per_mol": 2.0, "delta_g_kcal_per_mol": 1.3, "log10_k": -0.9}
{"reaction": "C=Cc1ccc2ccc(C(=O)O)nc2c1 → C=Cc1ccc2cccnc2c1 + O=C=O", "heat_of_reaction_kcal_per_mol": -2.5, "delta_g_kcal_per_mol": -13.5, "log10_k": 9.9}
{"reaction": "C=Cc1ccc2ccc(C(=O)O)nc2c1 + CO → C=Cc1ccc2ccc(C(=O)OC)nc2c1 + O", "heat_of_reaction_kcal_per_mol": -1.4, "delta_g_kcal_per_mol": -0.5, "log10_k": 0.3}
{"reaction": "COC(=O)CC(O)CC(N)=O + O → CO + NC(=O)CC(O)CC(=O)O", "heat_of_reaction_kcal_per_mol": 5.3, "delta_g_kcal_per_mol": 4.0, "log10_k": -2.9}
{"reaction": "COC(=O)CC(O)CC(N)=O → COC(=O)CC=CC(N)=O + O", "heat_of_reaction_kcal_per_mol": 14.9, "delta_g_kcal_per_mol": 3.7, "log10_k": -2.7}
{"reaction": "C=Cc1oc(C=O)cc1C(C)=O + NO → C=Cc1oc(C=NO)cc1C(C)=O + O", "heat_of_reaction_kcal_per_mol": -14.2, "delta_g_kcal_per_mol": -12.6, "log10_k": 9.2}
{"reaction": "C=Cc1oc(C=O)cc1C(C)=O + [H][H] → C=Cc1oc(CO)cc1C(C)=O", "heat_of_reaction_kcal_per_mol": -15.6, "delta_g_kcal_per_mol": -7.4, "log10_k": 5.4}
{"reaction": "O=[N+]([O-])C1CCCC(Br)N1 + N → NC1CCCC([N+](=O)[O-])N1 + Br", "heat_of_reaction_kcal_per_mol": 2.3, "delta_g_kcal_per_mol": 2.9, "log10_k": -2.1}
{"reaction": "O=[N+]([O-])C1CCCC(Br)N1 → O=[N+]([O-])C1CCC=CN1 + Br", "heat_of_reaction_kcal_per_mol": 15.0, "delta_g_kcal_per_mol": 3.9, "log10_k": -2.8}
{"reaction": "c1nncc2nsnc12 + ClCl → Clc1nncc2nsnc12 + Cl", "heat_of_reaction_kcal_per_mol": -28.2, "delta_g_kcal_per_mol": -28.2, "log10_k": 20.6}
{"reaction": "c1nncc2nsnc12 + O[N+](=O)[O-] → O=[N+]([O-])c1nncc2nsnc12 + O", "heat_of_reaction_kcal_per_mol": -20.6, "delta_g_kcal_per_mol": -19.9, "log10_k": 14.6}
{"reaction": "CC(=O)Nc1nccc(OC(C)=O)n1 + O → CC(=O)Nc1nccc(O)n1 + CC(=O)O", "heat_of_reaction_kcal_per_mol": -8.8, "delta_g_kcal_per_mol": -10.0, "log10_k": 7.4}
{"reaction": "CC(=O)Nc1nccc(OC(C)=O)n1 + O[N+](=O)[O-] → CC(=O)Nc1ncc([N+](=O)[O-])c(OC(C)=O)n1 + O", "heat_of_reaction_kcal_per_mol": -24.3, "delta_g_kcal_per_mol": -22.2, "log10_k": 16.2}